## Computed bond lengths and angles (isolated molecules, atoms numbered as in the SMILES, hydrogens last)

### C#CCc1ccc2c(c1)[C@](F)(Br)SC[C@@H]2SC

| bond | length (Å) |
| --- | --- |
| C1#C2 | 1.205 |
| C2-C3 | 1.460 |
| C3-C4 | 1.515 |
| C4:C5 | 1.392 |
| C5:C6 | 1.386 |
| C6:C7 | 1.396 |
| C7:C8 | 1.400 |
| C8:C9 | 1.395 |
| C8-C10 | 1.503 |
| C10-F11 | 1.362 |
| C10-Br12 | 1.988 |
| C10-S13 | 1.790 |
| S13-C14 | 1.801 |
| C14-C15 | 1.521 |
| C15-S16 | 1.823 |
| S16-C17 | 1.802 |
| C9:C4 | 1.387 |
| C15-C7 | 1.517 |

| angle | value (degrees) |
| --- | --- |
| C1-C2-C3 | 179.7 |
| C2-C3-C4 | 114.5 |
| C3-C4-C5 | 122.7 |
| C3-C4-C9 | 118.8 |
| C5-C4-C9 | 118.5 |
| C4-C5-C6 | 120.2 |
| C5-C6-C7 | 121.9 |
| C6-C7-C8 | 117.6 |
| C6-C7-C15 | 118.4 |
| C8-C7-C15 | 124.0 |
| C7-C8-C9 | 120.4 |
| C7-C8-C10 | 122.8 |
| C9-C8-C10 | 116.8 |
| C8-C9-C4 | 121.4 |

### CCO[C@]12CC[C@H]1CCC[C@H](C(F)F)N2

| bond | length (Å) |
| --- | --- |
| C1-C2 | 1.510 |
| C2-O3 | 1.421 |
| O3-C4 | 1.417 |
| C4-C5 | 1.546 |
| C5-C6 | 1.543 |
| C6-C7 | 1.542 |
| C7-C8 | 1.520 |
| C8-C9 | 1.523 |
| C9-C10 | 1.528 |
| C10-C11 | 1.523 |
| C11-C12 | 1.517 |
| C12-F13 | 1.361 |
| C12-F14 | 1.367 |
| C11-N15 | 1.451 |
| C7-C4 | 1.554 |
| N15-C4 | 1.439 |

| angle | value (degrees) |
| --- | --- |
| C1-C2-O3 | 108.0 |
| C2-O3-C4 | 114.0 |
| O3-C4-C5 | 118.4 |
| O3-C4-C7 | 112.2 |
| O3-C4-N15 | 115.0 |
| C5-C4-C7 | 87.4 |
| C5-C4-N15 | 106.9 |
| C7-C4-N15 | 114.0 |
| C4-C5-C6 | 87.7 |
| C5-C6-C7 | 87.9 |
| C6-C7-C8 | 120.9 |
| C6-C7-C4 | 87.4 |
| C8-C7-C4 | 125.1 |
| C7-C8-C9 | 116.1 |

### CCO[C@]12CC[C@H]1CCC[C@@H](C(F)F)N2

| bond | length (Å) |
| --- | --- |
| C1-C2 | 1.509 |
| C2-O3 | 1.419 |
| O3-C4 | 1.415 |
| C4-C5 | 1.545 |
| C5-C6 | 1.544 |
| C6-C7 | 1.546 |
| C7-C8 | 1.514 |
| C8-C9 | 1.528 |
| C9-C10 | 1.526 |
| C10-C11 | 1.524 |
| C11-C12 | 1.511 |
| C12-F13 | 1.356 |
| C12-F14 | 1.367 |
| C11-N15 | 1.463 |
| C7-C4 | 1.543 |
| N15-C4 | 1.446 |

| angle | value (degrees) |
| --- | --- |
| C1-C2-O3 | 107.9 |
| C2-O3-C4 | 113.9 |
| O3-C4-C5 | 116.0 |
| O3-C4-C7 | 110.8 |
| O3-C4-N15 | 114.1 |
| C5-C4-C7 | 89.4 |
| C5-C4-N15 | 110.5 |
| C7-C4-N15 | 113.7 |
| C4-C5-C6 | 88.6 |
| C5-C6-C7 | 89.3 |
| C6-C7-C8 | 118.4 |
| C6-C7-C4 | 88.6 |
| C8-C7-C4 | 119.7 |
| C7-C8-C9 | 113.5 |

### CCO[C@]12CC[C@@H]1CCC[C@H](C(F)F)N2

| bond | length (Å) |
| --- | --- |
| C1-C2 | 1.510 |
| C2-O3 | 1.419 |
| O3-C4 | 1.418 |
| C4-C5 | 1.546 |
| C5-C6 | 1.550 |
| C6-C7 | 1.543 |
| C7-C8 | 1.508 |
| C8-C9 | 1.529 |
| C9-C10 | 1.534 |
| C10-C11 | 1.534 |
| C11-C12 | 1.512 |
| C12-F13 | 1.364 |
| C12-F14 | 1.359 |
| C11-N15 | 1.461 |
| C7-C4 | 1.543 |
| N15-C4 | 1.437 |

| angle | value (degrees) |
| --- | --- |
| C1-C2-O3 | 107.4 |
| C2-O3-C4 | 114.9 |
| O3-C4-C5 | 110.2 |
| O3-C4-C7 | 106.5 |
| O3-C4-N15 | 111.0 |
| C5-C4-C7 | 88.2 |
| C5-C4-N15 | 119.6 |
| C7-C4-N15 | 119.1 |
| C4-C5-C6 | 87.5 |
| C5-C6-C7 | 88.0 |
| C6-C7-C8 | 124.1 |
| C6-C7-C4 | 87.8 |
| C8-C7-C4 | 117.2 |
| C7-C8-C9 | 110.5 |

### C/N=C/C(C)=O

| bond | length (Å) |
| --- | --- |
| C1-N2 | 1.449 |
| N2=C3 | 1.268 |
| C3-C4 | 1.496 |
| C4-C5 | 1.499 |
| C4=O6 | 1.214 |

| angle | value (degrees) |
| --- | --- |
| C1-N2-C3 | 117.2 |
| N2-C3-C4 | 120.8 |
| C3-C4-C5 | 118.1 |
| C3-C4-O6 | 118.5 |
| C5-C4-O6 | 123.4 |